Calculated reaction energies (isolated molecules, 298.15 K, from a machine-learned potential, ±3 kJ/mol):

| reaction | heat of reaction (kJ/mol) |
| --- | --- |
| CSc1c(OC(C)N)nnc(Cl)c1[N+](=O)[O-] + O = CSc1cc(Cl)nnc1OC(C)N + O[N+](=O)[O-] | 81.5 |
| CSc1cc(F)nc(C(C)(C)Cl)n1 + Cl = CSc1cc(F)nc(C(C)C)n1 + ClCl | 125.1 |
| CSc1cc2cn[nH]c2c(N)c1Cl + Cl = CSc1cc(N)c2[nH]ncc2c1 + ClCl | 120.6 |
| Nc1c[nH]c(SCCl)c1 + Cl = CSc1cc(N)c[nH]1 + ClCl | 117.6 |
| CSc1c(Cl)c(N)cc(OC(C)(C=NO)S(N)(=O)=O)c1N(C)CN + Cl = CSc1cc(N)cc(OC(C)(C=NO)S(N)(=O)=O)c1N(C)CN + ClCl | 120.6 |
| CSc1cc(NO)cc(C(=O)Nc2ncoc2Cl)c1 + Cl = CSc1cc(NO)cc(C(=O)Nc2cocn2)c1 + ClCl | 86.1 |